## Tautomeric equilibria (computed, isolated molecules, 298.15 K, ±0.3 to 0.9 kcal/mol)

tautomer A	tautomer B	ΔH (A to B) (kcal/mol)	ΔG (A to B) (kcal/mol)	B at equilibrium (%)
CNc1cnc2nc(OCO)ncc2n1	CN=c1cnc2nc(OCO)ncc2[nH]1	12.3	12.5	<1
C=Cc1cccc(NCC=O)c1	C=Cc1cccc(N=CCO)c1	4.3	4.4	<1
C=Cc1cccc(NCC=O)c1	C=Cc1cccc(NC=CO)c1	6.4	5.4	<1
COC1(Cl)CCC1C#Cc1nnc(S(=O)(=O)c2nnc[nH]2)o1	COC1(Cl)CCC1C#Cc1nnc(S(=O)(=O)c2ncn[nH]2)o1	-5.1	-5.0	>99
COC1(Cl)CCC1C#Cc1nnc(S(=O)(=O)c2nnc[nH]2)o1	COC1(Cl)CCC1C#Cc1nnc(S(=O)(=O)c2nc[nH]n2)o1	-3.5	-3.5	>99
CC(=O)NC(CC=O)CCN	C=C(O)NC(C=CO)CCN	32.7	34.1	<1
CC(=O)NC(CC=O)CCN	C=C(O)NC(CC=O)CCN	22.9	24.8	<1
CC(=O)NC(CC=O)CCN	CC(O)=NC(C=CO)CCN	18.9	20.5	<1
CC(=O)NC(CC=O)CCN	CC(=O)NC(C=CO)CCN	6.9	7.4	<1
NC(=O)c1ncc(F)cn1	N=C(O)c1ncc(F)cn1	11.3	12.0	<1
O=C1CC(=O)N(F)C(=O)N1	O=c1cc(O)n(F)c(=O)[nH]1	9.6	10.5	<1
O=C1CC(=O)N(F)C(=O)N1	O=C1CC(=O)N(F)C(O)=N1	18.3	18.7	<1
O=C1CC(=O)N(F)C(=O)N1	O=c1cc(O)[nH]c(=O)n1F	8.8	9.0	<1
O=C1CC(=O)N(F)C(=O)N1	O=c1cc(O)nc(O)n1F	14.7	15.7	<1
c1nsc2c1CCN2	C1=NSC2=NCCC12	10.5	10.5	<1
c1nsc2c1CCN2	C1=C2CCN=C2SN1	13.6	12.9	<1
COC(=O)C1COC(O)C1	COC(O)=C1COC(O)C1	28.2	27.0	<1
CC(F)CC(=O)O	CC(F)C=C(O)O	23.6	23.9	<1
CC(=O)NCC(C)Cc1ccccc1	C=C(O)NCC(C)Cc1ccccc1	25.7	26.3	<1
CC(=O)NCC(C)Cc1ccccc1	CC(O)=NCC(C)Cc1ccccc1	12.9	13.5	<1
CSC(C)=NO	CSC(C)N=O	17.9	17.9	<1
N#Cc1nc2ccc(Cl)cc2[nH]1	N#Cc1nc2cc(Cl)ccc2[nH]1	0.2	0.2	41